Computed conformers (isolated molecules, atoms numbered as in the SMILES, hydrogens last, ±0.4 kJ/mol)

OB(O)c1cncc(Nc2cccc(/C=C\c3cn[nH]c3)n2)c1:

conformer	shape	ΔE (kJ/mol)
1	H24-O1-B2-O3 -177°; O1-B2-O3-H25 177°; O1-B2-C4-C5 13°; C7-C8-N9-C10 179°; C8-N9-C10-C11 -174°	0.0
2	H24-O1-B2-O3 -1°; O1-B2-O3-H25 177°; O1-B2-C4-C5 -6°; C7-C8-N9-C10 -48°; C8-N9-C10-C11 -171°	5.3
3	H24-O1-B2-O3 -173°; O1-B2-O3-H25 -175°; O1-B2-C4-C5 -149°; C7-C8-N9-C10 1°; C8-N9-C10-C11 180°	13.2
4	H24-O1-B2-O3 0°; O1-B2-O3-H25 -1°; O1-B2-C4-C5 -3°; C7-C8-N9-C10 -156°; C8-N9-C10-C11 20°	14.9
5	H24-O1-B2-O3 1°; O1-B2-O3-H25 0°; O1-B2-C4-C5 -178°; C7-C8-N9-C10 -25°; C8-N9-C10-C11 -175°	18.6

C=C[C@H](CC)C[C@H](Cl)C=C:

conformer	shape	ΔE (kJ/mol)
1	C1-C2-C3-C4 -121°; C2-C3-C4-C5 173°; C2-C3-C6-C7 -60°; C3-C6-C7-Cl8 -63°; C6-C7-C9-C10 -120°	0.0
2	C1-C2-C3-C4 -118°; C2-C3-C4-C5 -64°; C2-C3-C6-C7 -64°; C3-C6-C7-Cl8 -64°; C6-C7-C9-C10 -120°	2.5
3	C1-C2-C3-C4 -120°; C2-C3-C4-C5 60°; C2-C3-C6-C7 -175°; C3-C6-C7-Cl8 -179°; C6-C7-C9-C10 -122°	2.6
4	C1-C2-C3-C4 -120°; C2-C3-C4-C5 170°; C2-C3-C6-C7 -60°; C3-C6-C7-Cl8 -63°; C6-C7-C9-C10 1°	3.2
5	C1-C2-C3-C4 22°; C2-C3-C4-C5 67°; C2-C3-C6-C7 -51°; C3-C6-C7-Cl8 -58°; C6-C7-C9-C10 -120°	5.1

C=C[C@H](CC)C[C@@H](Cl)C=C:

conformer	shape	ΔE (kJ/mol)
1	C1-C2-C3-C4 -122°; C2-C3-C4-C5 60°; C2-C3-C6-C7 -180°; C3-C6-C7-Cl8 58°; C6-C7-C9-C10 121°	0.0
2	C1-C2-C3-C4 -113°; C2-C3-C4-C5 -64°; C2-C3-C6-C7 -65°; C3-C6-C7-Cl8 174°; C6-C7-C9-C10 122°	0.9
3	C1-C2-C3-C4 -120°; C2-C3-C4-C5 64°; C2-C3-C6-C7 -62°; C3-C6-C7-Cl8 167°; C6-C7-C9-C10 -9°	2.6
4	C1-C2-C3-C4 -122°; C2-C3-C4-C5 61°; C2-C3-C6-C7 -179°; C3-C6-C7-Cl8 59°; C6-C7-C9-C10 -120°	3.3
5	C1-C2-C3-C4 -122°; C2-C3-C4-C5 60°; C2-C3-C6-C7 180°; C3-C6-C7-Cl8 57°; C6-C7-C9-C10 3°	3.6